# Proton affinities of O=Cc1c(Cl)cccc1C1CC1 (computed, gas phase, 298.15 K, ±2 kJ/mol)

ion formed,atom,proton affinity (kJ/mol)
[OH+]=Cc1c(Cl)cccc1C1CC1,O,866